## Conformers (computed, gas phase, atoms numbered as in the SMILES, hydrogens last, from a machine-learned potential, ±0.1 kcal/mol)

### O=[N+]([O-])[C@H]1C[N@@]1[C@H]1CO1

| conformer | shape | ΔE (kcal/mol) |
| --- | --- | --- |
| 1 | O1-N2-C4-C5 45°; C5-N6-C7-C8 -57° | 0.00 |
| 2 | O1-N2-C4-C5 156°; C5-N6-C7-C8 162° | 0.22 |
| 3 | O1-N2-C4-C5 -7°; C5-N6-C7-C8 22° | 5.11 |

### O=C(CCF)/N=C/c1ccco1

| conformer | shape | ΔE (kcal/mol) |
| --- | --- | --- |
| 1 | O1-C2-C3-C4 -3°; C2-C3-C4-F5 179°; O1-C2-N6-C7 36°; N6-C7-C8-C9 1° | 0.00 |
| 2 | O1-C2-C3-C4 -136°; C2-C3-C4-F5 59°; O1-C2-N6-C7 44°; N6-C7-C8-C9 1° | 0.14 |
| 3 | O1-C2-C3-C4 0°; C2-C3-C4-F5 -180°; O1-C2-N6-C7 -1°; N6-C7-C8-C9 0° | 0.44 |
| 4 | O1-C2-C3-C4 0°; C2-C3-C4-F5 180°; O1-C2-N6-C7 0°; N6-C7-C8-C9 180° | 0.89 |
| 5 | O1-C2-C3-C4 99°; C2-C3-C4-F5 179°; O1-C2-N6-C7 37°; N6-C7-C8-C9 1° | 1.03 |

### CC(C)(C)Nc1c(C#N)noc1[Si](C)(C)C

| conformer | shape | ΔE (kcal/mol) |
| --- | --- | --- |
| 1 | C1-C2-N5-C6 59°; C2-N5-C6-C7 -87°; O11-C12-Si13-C14 -32° | 0.00 |
| 2 | C1-C2-N5-C6 65°; C2-N5-C6-C7 -81°; O11-C12-Si13-C14 -102° | 2.09 |
| 3 | C1-C2-N5-C6 -124°; C2-N5-C6-C7 -87°; O11-C12-Si13-C14 -141° | 2.56 |

### CC(=O)C(C)(C)CC(N)=O

| conformer | shape | ΔE (kcal/mol) |
| --- | --- | --- |
| 1 | C1-C2-C4-C5 78°; C2-C4-C7-C8 75°; C4-C7-C8-N9 -86°; C7-C8-N9-H22 176°; hydrogen bond N9-H···O3 2.12 Å | 0.00 |
| 2 | C1-C2-C4-C5 106°; C2-C4-C7-C8 60°; C4-C7-C8-N9 171°; C7-C8-N9-H22 13° | 0.86 |
| 3 | C1-C2-C4-C5 -79°; C2-C4-C7-C8 64°; C4-C7-C8-N9 141°; C7-C8-N9-H22 0° | 2.16 |
| 4 | C1-C2-C4-C5 74°; C2-C4-C7-C8 -178°; C4-C7-C8-N9 -178°; C7-C8-N9-H22 -175° | 2.85 |

### COC(=O)S[C@]1(O)CCC[C@H]1OC

| conformer | shape | ΔE (kcal/mol) |
| --- | --- | --- |
| 1 | C1-O2-C3-O4 -1°; O2-C3-S5-C6 -180°; C3-S5-C6-O7 177°; S5-C6-O7-H17 85°; C10-C11-O12-C13 -75°; hydrogen bond O7-H···O12 2.00 Å | 0.00 |
| 2 | C1-O2-C3-O4 2°; O2-C3-S5-C6 -172°; C3-S5-C6-O7 -44°; S5-C6-O7-H17 60°; C10-C11-O12-C13 -69°; hydrogen bond O7-H···O4 1.91 Å | 0.56 |
| 3 | C1-O2-C3-O4 -2°; O2-C3-S5-C6 176°; C3-S5-C6-O7 55°; S5-C6-O7-H17 -64°; C10-C11-O12-C13 -174°; hydrogen bond O7-H···O4 1.97 Å | 1.45 |
| 4 | C1-O2-C3-O4 -2°; O2-C3-S5-C6 175°; C3-S5-C6-O7 57°; S5-C6-O7-H17 -64°; C10-C11-O12-C13 -70°; hydrogen bond O7-H···O4 1.98 Å | 1.65 |

### COC(=O)S[C@]1(O)CCC[C@@H]1OC

| conformer | shape | ΔE (kcal/mol) |
| --- | --- | --- |
| 1 | C1-O2-C3-O4 -1°; O2-C3-S5-C6 179°; C3-S5-C6-O7 51°; S5-C6-O7-H17 -63°; C10-C11-O12-C13 83°; hydrogen bond O7-H···O4 1.92 Å | 0.00 |
| 2 | C1-O2-C3-O4 -2°; O2-C3-S5-C6 174°; C3-S5-C6-O7 58°; S5-C6-O7-H17 -64°; C10-C11-O12-C13 169°; hydrogen bond O7-H···O4 1.97 Å | 0.04 |
| 3 | C1-O2-C3-O4 2°; O2-C3-S5-C6 -177°; C3-S5-C6-O7 -54°; S5-C6-O7-H17 61°; C10-C11-O12-C13 83°; hydrogen bond O7-H···O4 1.94 Å | 0.27 |
| 4 | C1-O2-C3-O4 2°; O2-C3-S5-C6 -167°; C3-S5-C6-O7 -50°; S5-C6-O7-H17 51°; C10-C11-O12-C13 147°; hydrogen bond O7-H···O4 1.86 Å | 1.61 |